A distorted molecule: calculated positions (bohr), relaxed positions (bohr), forces (hartree/bohr, ±0.00018) and work on the way back, half of force times distance (hartree); atoms in the order of the SMILES, hydrogens last

NC(=O)C1=C[C@H](C2CCC2)C1

atom x y z x0 y0 z0 Fx Fy Fz work
N1 5.313 -2.747 -5.078 5.301 -2.956 -5.028 0.0829 -0.0927 -0.0984 0.0067
C2 5.836 -1.909 -2.886 5.635 -1.801 -2.754 -0.1185 0.0689 0.0811 0.0210
O3 7.694 -1.698 -1.716 7.644 -1.805 -1.634 0.0735 -0.0110 0.0229 -0.0003
C4 3.254 -0.701 -1.594 3.348 -0.545 -1.756 0.0723 0.0009 -0.0045 0.0038
C5 2.974 0.707 0.491 2.956 0.767 0.378 -0.0603 -0.0138 -0.0435 0.0026
C6 0.105 1.372 0.073 0.198 1.274 -0.212 0.0708 -0.0023 -0.1122 0.0194
C7 -1.741 0.123 1.526 -1.720 0.183 1.590 -0.0168 -0.0167 0.0446 0.0007
C8 -1.991 1.634 3.956 -2.183 1.554 4.131 -0.0548 -0.1152 0.0936 0.0181
C9 -5.001 0.770 3.909 -5.023 0.936 3.846 -0.0061 0.1060 -0.0131 0.0093
C10 -4.607 0.436 1.116 -4.560 0.529 0.993 -0.0188 0.0341 -0.0668 0.0053
C11 0.749 -0.302 -2.459 0.660 -0.252 -2.708 -0.0565 0.0634 -0.0783 0.0138
H12 3.669 -2.734 -5.938 3.643 -2.881 -5.939 -0.0197 0.0012 -0.0007 0.0002
H13 6.831 -4.048 -5.869 6.785 -3.811 -5.841 -0.0535 0.0485 0.0193 0.0072
H14 4.101 1.215 1.880 4.168 1.261 1.943 0.0557 0.0223 0.0655 0.0044
H15 -0.244 3.410 -0.560 -0.223 3.267 -0.559 0.0012 -0.0273 0.0172 0.0020
H16 -1.192 -1.923 1.884 -1.301 -1.812 1.927 -0.0072 0.0247 -0.0019 0.0017
H17 -1.914 3.544 3.984 -1.839 3.576 3.932 0.0103 0.0580 -0.0099 0.0016
H18 -1.227 0.760 5.858 -1.197 0.862 5.796 -0.0001 0.0221 -0.0410 0.0024
H19 -6.423 2.485 4.339 -6.377 2.377 4.401 0.0290 -0.0437 -0.0022 0.0030
H20 -5.516 -0.861 4.855 -5.499 -0.832 4.785 -0.0041 -0.0311 0.0228 -0.0013
H21 -5.794 -0.942 0.033 -5.546 -1.010 0.054 0.0158 0.0044 0.0106 0.0019
H22 -4.963 2.417 -0.090 -4.866 2.272 -0.066 0.0103 -0.0471 0.0353 0.0043
H23 -0.327 -1.888 -2.878 -0.440 -1.991 -2.833 -0.0278 -0.0369 0.0070 0.0036
H24 0.309 0.788 -4.538 0.431 0.836 -4.442 0.0225 -0.0168 0.0526 0.0035

Sum of the work: 0.1350 hartree. Energy above the relaxed shape: 0.1418 hartree